Vibrations of N#CCC[C@@](N)(F)C#N, C5H6FN3, calculated (isolated molecules, harmonic)

Harmonic vibrations (cm^-1): 58, 93, 126, 167, 195, 249, 342, 365, 401, 415, 449, 511, 585, 638, 740, 775, 784, 922, 956, 1040, 1077, 1088, 1211, 1255, 1325, 1330, 1384, 1418, 1481, 1494, 1671, 2302, 2303, 3065, 3074, 3119, 3138, 3537, 3634
Zero-point energy: 291 kJ/mol
Entropy at 298.15 K (vibrations below 60 cm^-1 counted as 60): 398.0 J/(mol K)
Rotational constants (GHz): 2.841, 0.923, 0.822